## Computed molecules in contact (isolated molecules, best geometry found, against the relaxed molecules far apart, from a machine-learned potential, ±0.1 kcal/mol)

pair                  interaction energy (kcal/mol)  closest contact
CNC(C)=O with C=CC=O  -6.4                           H···O 2.04 Å